Relaxed molecules: computed positions (Å); atoms in no particular order

Positions:
C1 -0.78 1.85 -1.05
N2 0.51 2.38 -3.07
H3 -0.01 -2.31 2.90
H4 -2.65 -1.59 0.82
C5 0.67 -0.50 -0.71
O6 1.42 2.05 -3.82
O7 -0.16 3.39 -3.18
H8 -2.55 -0.33 2.03
C9 -0.33 -0.17 0.21
C10 0.31 -1.67 2.09
H11 -1.84 1.28 0.71
H12 1.22 -1.42 -0.59
H13 -1.33 2.77 -1.20
H14 1.71 0.08 -2.51
H15 3.98 -1.37 1.79
C16 -2.09 -1.26 1.69
H17 -2.20 -1.99 2.48
C18 1.72 -1.53 1.93
C19 0.22 1.50 -1.93
C20 -0.64 -1.06 1.35
C21 2.92 -1.45 1.86
C22 -1.06 1.01 0.02
C23 0.95 0.33 -1.79

Bonds of each atom but hydrogen, with their lengths:
C1: H13 1.08, C19 1.38, C22 1.39
N2: O6 1.22, O7 1.22, C19 1.47
C5: C9 1.40, H12 1.08, C23 1.39
O6: N2 1.22
O7: N2 1.22
C9: C5 1.40, C20 1.48, C22 1.40
C10: H3 1.08, C18 1.43, C20 1.35
C16: H4 1.09, H8 1.09, H17 1.08, C20 1.50
C18: C10 1.43, C21 1.20
C19: C1 1.38, N2 1.47, C23 1.39
C20: C9 1.48, C10 1.35, C16 1.50
C21: H15 1.07, C18 1.20
C22: C1 1.39, C9 1.40, H11 1.08
C23: C5 1.39, H14 1.08, C19 1.39

Double bonds: N2=O7, C10=C20
Triple bond: C18#C21
Aromatic bonds: C1:C19, C1:C22, C5:C9, C5:C23, C9:C22, C19:C23

C10=C20 Z: C18 and C9 on the same side

SMILES: C#C/C=C(/C)c1ccc([N+](=O)[O-])cc1

Atoms in the order of the SMILES: C21, C18, C10, C20, C16, C9, C5, C23, C19, N2, O7, O6, C1, C22

---

Positions:
C1 3.47 0.83 2.56
H2 -2.58 0.83 -3.38
H3 3.67 0.64 3.61
C4 0.46 -0.65 0.83
H5 4.41 0.72 2.02
H6 -2.40 -0.97 0.50
C7 -2.65 0.06 -1.39
C8 -1.80 -0.68 -0.37
H9 0.91 -1.31 0.09
O10 -0.61 1.34 0.09
C11 -0.65 0.13 0.17
H12 0.03 -1.30 1.60
N13 1.43 0.25 1.39
H14 -3.01 0.99 -0.96
H15 -1.41 -1.61 -0.79
C16 -1.90 0.36 -2.67
H17 3.10 1.84 2.43
H18 -3.52 -0.55 -1.63
H19 -0.92 -0.70 -3.99
C20 2.51 -0.22 2.06
O21 2.69 -1.41 2.23
H22 1.27 1.23 1.23
O23 -1.41 -0.88 -3.18
H24 -1.08 1.05 -2.47

Bonds of each atom but hydrogen, with their lengths:
C1: H3 1.09, H5 1.09, H17 1.08, C20 1.51
C4: H9 1.09, C11 1.51, H12 1.10, N13 1.44
C7: C8 1.52, H14 1.09, C16 1.51, H18 1.09
C8: H6 1.10, C7 1.52, C11 1.51, H15 1.09
O10: C11 1.21
C11: C4 1.51, C8 1.51, O10 1.21
N13: C4 1.44, C20 1.36, H22 1.01
C16: H2 1.09, C7 1.51, O23 1.43, H24 1.09
C20: C1 1.51, N13 1.36, O21 1.22
O21: C20 1.22
O23: C16 1.43, H19 0.96

Double bonds: O10=C11, C20=O21

SMILES: CC(=O)NCC(=O)CCCO

Atoms in the order of the SMILES: C1, C20, O21, N13, C4, C11, O10, C8, C7, C16, O23

---

Positions:
Br1 4.34 -0.06 -0.68
H2 0.56 -2.18 -0.41
H3 1.72 0.69 -0.14
C4 0.47 -1.12 -0.23
H5 -2.63 2.03 0.68
N6 2.76 -1.08 -0.58
C7 -0.74 -0.61 0.03
H8 -1.59 -1.29 0.05
C9 1.72 -0.38 -0.31
O10 -0.19 1.71 0.31
C11 -1.03 0.83 0.29
N12 -2.35 1.08 0.52
H13 -3.05 0.37 0.47

Bonds of each atom but hydrogen, with their lengths:
Br1: N6 1.88
C4: H2 1.08, C7 1.34, C9 1.45
N6: Br1 1.88, C9 1.28
C7: C4 1.34, H8 1.09, C11 1.49
C9: H3 1.08, C4 1.45, N6 1.28
O10: C11 1.22
C11: C7 1.49, O10 1.22, N12 1.36
N12: H5 1.00, C11 1.36, H13 1.00

Double bonds: C4=C7, N6=C9, O10=C11

C7=C4 Z: C11 and C9 on the same side
C9=N6 E: C4 and Br1 on opposite sides

SMILES: NC(=O)/C=C\C=N\Br

Atoms in the order of the SMILES: N12, C11, O10, C7, C4, C9, N6, Br1

---

Positions:
O1 2.50 -1.85 -3.25
C2 -0.26 1.29 1.58
O3 0.65 -1.25 -4.21
C4 1.42 -0.02 0.24
H5 2.07 -0.02 1.10
H6 -0.98 2.08 1.39
H7 -0.87 0.00 -2.87
H8 -0.26 -0.55 2.76
O9 -2.96 0.44 1.44
N10 -2.12 -0.32 1.86
O11 -2.14 -1.54 1.79
C12 -0.90 0.29 2.52
C13 0.18 0.63 0.30
N14 1.41 -1.29 -3.26
C15 1.83 -0.65 -0.92
Cl16 -1.42 1.05 4.02
C17 0.98 -0.63 -2.02
H18 0.59 1.72 2.11
C19 -0.64 0.64 -0.82
H20 2.78 -1.15 -0.99
H21 -1.60 1.13 -0.78
C22 -0.25 0.00 -1.99

Bonds of each atom but hydrogen, with their lengths:
O1: N14 1.23
C2: H6 1.09, C12 1.51, C13 1.51, H18 1.09
O3: N14 1.22
C4: H5 1.08, C13 1.40, C15 1.38
O9: N10 1.21
N10: O9 1.21, O11 1.22, C12 1.52
O11: N10 1.22
C12: C2 1.51, H8 1.08, N10 1.52, Cl16 1.76
C13: C2 1.51, C4 1.40, C19 1.39
N14: O1 1.23, O3 1.22, C17 1.47
C15: C4 1.38, C17 1.39, H20 1.08
Cl16: C12 1.76
C17: N14 1.47, C15 1.39, C22 1.38
C19: C13 1.39, H21 1.08, C22 1.39
C22: H7 1.08, C17 1.38, C19 1.39

Double bonds: O1=N14, N10=O11
Aromatic bonds: C4:C13, C4:C15, C13:C19, C15:C17, C17:C22, C19:C22

C12 [C@@H]: H8, Cl16, N10 clockwise seen from C2

SMILES: O=[N+]([O-])c1ccc(C[C@@H](Cl)[N+](=O)[O-])cc1

Atoms in the order of the SMILES: O1, N14, O3, C17, C22, C19, C13, C2, C12, Cl16, N10, O11, O9, C4, C15

---

Positions:
C1 0.39 0.12 1.42
H2 2.50 -0.26 1.37
O3 -1.50 0.60 -1.44
H4 0.81 -1.44 0.08
H5 -0.39 0.73 1.85
H6 1.89 0.25 2.94
O7 -1.58 -0.84 -1.27
C8 1.79 0.39 1.87
H9 -0.62 0.30 -3.29
C10 -0.44 0.82 -2.35
H11 -0.43 1.89 -2.52
C12 -1.36 -1.07 0.12
H13 2.07 1.43 1.65
H14 -1.63 -2.12 0.23
C15 0.05 -0.82 0.54
H16 0.51 0.50 -1.91
H17 -2.06 -0.47 0.70

Bonds of each atom but hydrogen, with their lengths:
C1: H5 1.08, C8 1.50, C15 1.33
O3: O7 1.45, C10 1.41
O7: O3 1.45, C12 1.43
C8: C1 1.50, H2 1.08, H6 1.08, H13 1.10
C10: O3 1.41, H9 1.09, H11 1.08, H16 1.09
C12: O7 1.43, H14 1.09, C15 1.49, H17 1.09
C15: C1 1.33, H4 1.08, C12 1.49

Double bond: C1=C15

C1=C15 E: C8 and C12 on opposite sides

SMILES: C/C=C/COOC

Atoms in the order of the SMILES: C8, C1, C15, C12, O7, O3, C10

---

Positions:
O1 0.35 1.30 1.32
H2 -1.72 0.21 -2.18
H3 2.31 0.93 -1.68
O4 1.94 -1.21 -0.08
H5 1.88 0.00 2.03
H6 0.49 -0.77 -2.36
C7 -0.37 -1.00 0.67
H8 -1.20 1.24 -0.85
H9 -2.47 -0.52 0.29
C10 -0.29 0.08 1.72
H11 -1.80 -1.76 -0.75
C12 -1.58 -0.82 -0.25
H13 -0.33 -1.98 1.15
C14 0.34 -0.08 -1.52
C15 0.97 0.49 2.33
O16 0.80 2.19 -2.12
C17 0.82 -0.83 -0.27
H18 -1.21 0.24 2.29
C19 -1.13 0.24 -1.27
C20 1.23 1.11 -1.79
H21 0.95 0.93 3.32

Bonds of each atom but hydrogen, with their lengths:
O1: C10 1.43, C15 1.44
O4: C17 1.20
C7: C10 1.51, C12 1.53, H13 1.09, C17 1.53
C10: O1 1.43, C7 1.51, C15 1.46, H18 1.09
C12: C7 1.53, H9 1.08, H11 1.09, C19 1.54
C14: H6 1.10, C17 1.53, C19 1.53, C20 1.51
C15: O1 1.44, H5 1.08, C10 1.46, H21 1.08
O16: C20 1.21
C17: O4 1.20, C7 1.53, C14 1.53
C19: H2 1.08, H8 1.09, C12 1.54, C14 1.53
C20: H3 1.10, C14 1.51, O16 1.21

Double bonds: O4=C17, O16=C20

C7 [C@H]: H13, C10, C17 anticlockwise seen from C12

SMILES: O=C[C@@H]1CC[C@H]([C@H]2CO2)C1=O

Atoms in the order of the SMILES: O16, C20, C14, C19, C12, C7, C10, C15, O1, C17, O4

---

Positions:
H1 2.48 -1.23 -0.73
O2 2.39 -2.53 1.81
C3 -2.54 0.28 1.03
H4 -0.42 -3.81 0.11
H5 1.19 3.93 -2.49
O6 -1.64 -1.91 -0.19
H7 -0.33 1.81 -2.77
C8 -0.40 1.82 -1.69
C9 -1.43 -1.76 0.98
H10 0.25 -4.37 1.69
C11 -1.39 1.09 -1.06
C12 0.09 -3.52 1.02
H13 2.36 2.69 -2.05
H14 1.08 3.19 1.02
H15 1.03 -0.73 0.18
S16 1.74 -2.95 0.61
C17 0.51 2.58 -0.96
C18 -0.60 1.87 1.07
O19 2.30 -4.00 -0.20
C20 1.49 -1.53 -0.41
H21 -3.05 0.84 1.81
C22 1.60 3.36 -1.65
C23 -1.50 1.10 0.33
H24 2.08 4.05 -0.97
H25 -0.68 1.89 2.15
H26 0.87 -1.79 -1.26
H27 -3.27 -0.13 0.33
H28 -2.07 0.48 -1.64
O29 -1.91 -0.80 1.76
O30 -0.63 -2.53 1.74
C31 0.39 2.60 0.43

Bonds of each atom but hydrogen, with their lengths:
O2: S16 1.43
C3: H21 1.09, C23 1.50, H27 1.09, O29 1.45
O6: C9 1.20
C8: H7 1.08, C11 1.38, C17 1.39
C9: O6 1.20, O29 1.33, O30 1.35
C11: C8 1.38, C23 1.39, H28 1.08
C12: H4 1.08, H10 1.09, S16 1.79, O30 1.42
S16: O2 1.43, C12 1.79, O19 1.44, C20 1.77
C17: C8 1.39, C22 1.51, C31 1.40
C18: C23 1.40, H25 1.08, C31 1.39
O19: S16 1.44
C20: H1 1.08, H15 1.10, S16 1.77, H26 1.08
C22: H5 1.09, H13 1.09, C17 1.51, H24 1.08
C23: C3 1.50, C11 1.39, C18 1.40
O29: C3 1.45, C9 1.33
O30: C9 1.35, C12 1.42
C31: H14 1.08, C17 1.40, C18 1.39

Double bonds: O2=S16, O6=C9, S16=O19
Aromatic bonds: C8:C11, C8:C17, C11:C23, C17:C31, C18:C23, C18:C31

SMILES: Cc1ccc(COC(=O)OCS(C)(=O)=O)cc1

Atoms in the order of the SMILES: C22, C17, C8, C11, C23, C3, O29, C9, O6, O30, C12, S16, C20, O19, O2, C18, C31

---

Positions:
C1 -1.59 -0.02 0.43
C2 -0.20 0.16 0.36
N3 0.44 0.79 1.36
C4 -1.61 1.10 2.54
H5 1.76 -1.64 -3.58
Br6 -2.61 -0.89 -0.90
H7 -2.13 1.48 3.41
C8 1.71 -1.13 -2.63
H9 -3.36 0.31 1.57
C10 0.71 -0.27 -0.71
H11 3.83 -0.62 -2.31
C12 2.80 -0.61 -1.98
H13 0.34 1.75 3.17
S14 2.38 0.12 -0.50
C15 -0.24 1.25 2.41
C16 0.51 -0.94 -1.90
C17 -2.29 0.45 1.53
H18 -0.45 -1.28 -2.25

Bonds of each atom but hydrogen, with their lengths:
C1: C2 1.40, Br6 1.89, C17 1.39
C2: C1 1.40, N3 1.34, C10 1.47
N3: C2 1.34, C15 1.33
C4: H7 1.08, C15 1.38, C17 1.38
Br6: C1 1.89
C8: H5 1.08, C12 1.37, C16 1.42
C10: C2 1.47, S14 1.73, C16 1.38
C12: C8 1.37, H11 1.08, S14 1.70
S14: C10 1.73, C12 1.70
C15: N3 1.33, C4 1.38, H13 1.08
C16: C8 1.42, C10 1.38, H18 1.08
C17: C1 1.39, C4 1.38, H9 1.08

Aromatic bonds: C1:C2, C1:C17, C2:N3, N3:C15, C4:C15, C4:C17, C8:C12, C8:C16, C10:S14, C10:C16, C12:S14

SMILES: Brc1cccnc1-c1cccs1

Atoms in the order of the SMILES: Br6, C1, C17, C4, C15, N3, C2, C10, C16, C8, C12, S14